## Computed conformers of SC=C=CCOc1ccccc1 (isolated molecules, atoms numbered as in the SMILES, hydrogens last, from a machine-learned potential, ±0.1 kcal/mol)

conformer	shape	relative energy (kcal/mol)
1	H13-S1-C2-C3 -3°; C3-C4-C5-O6 -115°; C4-C5-O6-C7 73°; C5-O6-C7-C8 -172°	0.00
2	H13-S1-C2-C3 18°; C3-C4-C5-O6 9°; C4-C5-O6-C7 69°; C5-O6-C7-C8 10°	0.20
3	H13-S1-C2-C3 -1°; C3-C4-C5-O6 -129°; C4-C5-O6-C7 -177°; C5-O6-C7-C8 177°	1.63
4	H13-S1-C2-C3 147°; C3-C4-C5-O6 126°; C4-C5-O6-C7 179°; C5-O6-C7-C8 1°	1.98